Calculated geometry and vibrations (gas phase, Å, at the energy minimum)

CC(C)(C)[C@H]1CCCC[C@@H]1F, C10H19F

30
CC(C)(C)[C@H]1CCCC[C@@H]1F C10H19F
H -3.0118 -1.3462 -0.2063
H 0.6401 0.3314 1.2605
H 3.0930 -0.6813 -1.3715
H 1.6422 2.3924 0.2681
H 0.6559 -1.0547 -1.4559
C 0.1385 0.0699 0.3201
F -0.9440 2.2249 0.2368
C 2.1874 1.2767 -1.4972
C 1.1224 -0.7758 -0.5051
C -1.8417 -0.0102 1.8984
H -2.5372 0.2738 -0.7062
H -1.7054 -1.1422 -1.3688
H -1.7524 -2.5823 1.5282
H 2.9391 0.1496 0.1667
C -2.1585 -0.7201 -0.4701
C -0.8557 -2.1231 1.1107
H -2.7412 -0.5635 2.1735
H -0.0780 -2.1541 1.8764
H -1.1719 -0.0129 2.7604
C 1.2079 2.1262 -0.6988
H 3.1220 1.8181 -1.6444
H 1.7737 1.0807 -2.4906
H -0.5644 1.1477 -1.4045
C -1.1705 -0.6827 0.6965
C 2.4317 -0.0439 -0.7831
H 1.3395 -1.7029 0.0206
C -0.0779 1.3676 -0.4501
H 0.9707 3.0540 -1.2195
H -2.1204 1.0171 1.6863
H -0.5330 -2.7342 0.2688

Harmonic vibrations (cm^-1): 61, 99, 165, 205, 238, 264, 285, 295, 305, 331, 336, 384, 384, 421, 434, 452, 486, 535, 562, 762, 809, 865, 870, 907, 928, 949, 953, 962, 972, 1015, 1037, 1043, 1069, 1083, 1092, 1122, 1149, 1156, 1226, 1234, 1265, 1275, 1282, 1293, 1329, 1344, 1352, 1373, 1379, 1392, 1399, 1401, 1405, 1417, 1431, 1486, 1492, 1494, 1495, 1498, 1502, 1511, 1513, 1520, 1530, 2996, 3017, 3023, 3025, 3027, 3028, 3031, 3036, 3046, 3078, 3086, 3092, 3096, 3097, 3101, 3107, 3114, 3116, 3157
Zero-point energy: 173.1 kcal/mol
Entropy at 298.15 K (vibrations below 60 cm^-1 counted as 60): 431.2 J/(mol K)
Rotational constants (GHz): 1.602, 0.867, 0.665

COc1ccc([C@H](N)C(=O)NCN(C)C)cc1, C12H19N3O2

36
COc1ccc([C@H](N)C(=O)NCN(C)C)cc1 C12H19N3O2
H 5.3980 -1.1548 -1.8238
C 0.7505 -2.0178 1.1745
C -1.1193 3.0138 -0.7814
H -0.1414 2.2710 2.3194
C -0.0172 2.3763 1.2441
O -1.6368 -0.1830 2.5484
H 4.0105 -0.0660 -2.0399
H -1.8417 -2.3954 1.3698
H 2.8454 -2.2699 1.5919
H -2.0499 3.3942 -1.2024
N -2.5301 -1.7214 -0.5507
C -2.4014 2.0959 1.0330
C -1.9107 -0.2923 1.3657
H -3.2887 2.5732 0.6198
C 4.3155 -1.0981 -1.8587
H -2.5422 0.4710 -0.3774
C 1.5747 -1.1751 -1.3436
N -1.2498 2.8809 0.6572
C -0.2106 -1.6367 0.2330
H 3.9442 -1.7330 -2.6651
H -3.4872 -1.8865 -0.2671
C 2.0974 -1.9792 0.8685
C 2.5172 -1.5555 -0.3950
H -2.4735 2.0724 2.1173
H 0.4323 -2.3286 2.1604
C 0.2175 -1.2146 -1.0182
O 3.8611 -1.5510 -0.5989
C -1.6711 -1.6133 0.6263
N -2.3822 0.7092 0.5885
H -0.5092 -0.9034 -1.7561
H -2.2426 -2.5144 -1.1095
H 0.7844 3.0865 1.0463
H 1.8722 -0.8450 -2.3267
H -0.8682 2.0649 -1.2790
H 0.2796 1.4002 0.8359
H -0.3265 3.7254 -1.0064

Harmonic vibrations (cm^-1): 20, 31, 40, 70, 86, 105, 109, 169, 180, 215, 250, 260, 264, 271, 285, 297, 326, 339, 380, 403, 424, 445, 454, 509, 533, 572, 577, 641, 648, 690, 708, 741, 805, 827, 837, 845, 858, 870, 934, 961, 981, 1030, 1052, 1065, 1070, 1077, 1080, 1102, 1123, 1131, 1158, 1183, 1191, 1194, 1213, 1222, 1239, 1277, 1289, 1323, 1332, 1336, 1354, 1379, 1380, 1404, 1443, 1454, 1466, 1479, 1485, 1488, 1499, 1507, 1513, 1517, 1527, 1547, 1556, 1630, 1652, 1664, 1748, 2948, 2970, 3020, 3038, 3068, 3072, 3080, 3088, 3117, 3135, 3141, 3158, 3188, 3190, 3208, 3218, 3501, 3587, 3597
Zero-point energy: 193.9 kcal/mol
Entropy at 298.15 K (vibrations below 60 cm^-1 counted as 60): 557.3 J/(mol K)
Rotational constants (GHz): 0.669, 0.298, 0.252

c1ncc2c(n1)CCCCCC2, C10H14N2

26
c1ncc2c(n1)CCCCCC2 C10H14N2
H 2.7595 -0.2837 0.0673
H -2.7971 0.0261 0.1146
C -0.1153 -1.6323 -1.4155
N 1.0908 1.7332 1.5456
C 0.5354 2.9330 1.3936
C -1.3763 2.1335 0.5195
H 1.8732 -1.1044 -2.0699
C 1.1761 -0.8085 -1.2852
C -0.9106 0.8266 0.6092
H -0.1037 -2.4594 -0.6988
H -1.7229 -1.1410 0.8471
H -2.3666 2.3289 0.1218
C -1.7611 -0.3177 0.1309
C 1.0298 -0.6608 1.2777
H 0.2797 -1.4423 1.3944
N -0.6723 3.2000 0.9013
H -0.1366 -2.0968 -2.4023
H -2.2424 -1.4968 -1.5756
H 0.9522 0.2456 -1.4672
C -1.4200 -0.8476 -1.2677
H 1.6538 -0.6552 2.1697
H 2.2862 -1.9732 0.1425
H -1.4085 -0.0082 -1.9686
H 1.1285 3.7814 1.7081
C 0.3683 0.6754 1.1567
C 1.8999 -0.9556 0.0509

Harmonic vibrations (cm^-1): 94, 107, 157, 215, 239, 281, 332, 368, 414, 425, 456, 508, 526, 612, 629, 733, 757, 778, 814, 855, 865, 899, 914, 949, 974, 1006, 1016, 1030, 1069, 1095, 1117, 1143, 1162, 1182, 1194, 1231, 1243, 1273, 1280, 1296, 1313, 1327, 1362, 1376, 1377, 1388, 1399, 1400, 1435, 1476, 1487, 1490, 1496, 1499, 1506, 1512, 1604, 1624, 3019, 3022, 3033, 3034, 3036, 3065, 3066, 3070, 3079, 3082, 3087, 3119, 3151, 3188
Zero-point energy: 143.5 kcal/mol
Entropy at 298.15 K (vibrations below 60 cm^-1 counted as 60): 402.3 J/(mol K)
Rotational constants (GHz): 1.554, 0.841, 0.639